Computed enthalpies of isomers (isolated molecules, 298.15 K)

**C7H12OS (±0.8 kJ/mol)**

isomer: enthalpy above the lowest of these (kJ/mol)
- C[S@](=O)[C@@H]1[C@H]2CCC[C@H]21: 0.0
- C[S@](=O)[C@H]1[C@H]2CCC[C@H]21: 15.7

**C6H10OS2 (±0.8 kJ/mol)**

- C[S@](=O)[C@H]1CCC=C1S: 0.0
- C[S@](=O)[C@@H]1CCC=C1S: 3.7

**C15H21N3O2 (±4 kJ/mol)**

- CO[C@H]1NCN[C@H]2CCC[C@]21C(=O)Nc1ccccc1: 0.0
- COc1ccc([C@H](N)CO)c(CCCc2cn[nH]c2)c1: 93.6
- C[C@]12NCC[C@H]1[C@H]2O[C@H]1CCc2c(NO)ccnc2C1: 238.2
- CO[C@H]1Cc2cnnc(C(=O)C[C@H]3CCCCNC3)c21: 294.6